## Computed conformers (isolated molecules, atoms numbered as in the SMILES, hydrogens last, machine-learned potential, ±0.1 kcal/mol)

### NCc1nc2ccc(C(=O)O)cc2[nH]1

conformer: shape | relative energy (kcal/mol)
- 1: H15-N1-C2-C3 -163°; N1-C2-C3-N4 -155°; C7-C8-C9-O10 179°; C8-C9-O11-H21 -180° | 0.00
- 2: H15-N1-C2-C3 -79°; N1-C2-C3-N4 156°; C7-C8-C9-O10 -1°; C8-C9-O11-H21 180° | 0.15
- 3: H15-N1-C2-C3 -57°; N1-C2-C3-N4 0°; C7-C8-C9-O10 180°; C8-C9-O11-H21 180° | 2.07
- 4: H15-N1-C2-C3 -56°; N1-C2-C3-N4 0°; C7-C8-C9-O10 0°; C8-C9-O11-H21 180° | 2.28
- 5: H15-N1-C2-C3 56°; N1-C2-C3-N4 -61°; C7-C8-C9-O10 179°; C8-C9-O11-H21 -180° | 2.67

### CC(C)C=C=O

conformer: shape; relative energy (kcal/mol)
- 1: C1-C2-C4-C5 0°; 0.00
- 2: C1-C2-C4-C5 118°; 0.26

### OCC[C@@H]1C[C@H]1F

conformer: shape | relative energy (kcal/mol)
- 1: H8-O1-C2-C3 64°; O1-C2-C3-C4 -63°; C2-C3-C4-C5 158° | 0.00
- 2: H8-O1-C2-C3 177°; O1-C2-C3-C4 -63°; C2-C3-C4-C5 -82° | 0.40
- 3: H8-O1-C2-C3 179°; O1-C2-C3-C4 180°; C2-C3-C4-C5 156° | 0.63
- 4: H8-O1-C2-C3 174°; O1-C2-C3-C4 -68°; C2-C3-C4-C5 151° | 0.76
- 5: H8-O1-C2-C3 178°; O1-C2-C3-C4 63°; C2-C3-C4-C5 15° | 1.27